Reaction enthalpies from bond strengths (calculated, gas phase, 298.15 K, bond dissociation enthalpies in kJ/mol, machine-learned potential, ±2 kJ/mol)

N#Cc1cocc1CO + N (ammonia) -> NO (hydroxylamine) + Cc1cocc1C#N; broken O-C in N#Cc1cocc1CO 343, N-H in N (ammonia) 449; formed O-N in NO (hydroxylamine) 266, C-H in Cc1cocc1C#N 382; ΔH 792 - 648 = 144 kJ/mol